Geometry (calculated, isolated molecules, Å, at the energy minimum):

18
C5H10FNO
C 0.834 1.813 0.490
O 1.089 0.489 2.477
C 1.474 1.401 1.784
H 0.693 -0.274 -1.330
C 0.065 -0.406 -0.447
F -1.027 1.634 -0.925
C -0.338 0.948 0.082
H -1.774 -1.368 0.082
H 2.344 2.005 2.092
H -1.031 0.844 0.918
H -1.431 -3.138 -1.603
C -1.125 -1.280 -0.799
N -0.653 -2.566 -1.306
H 0.666 -0.900 0.321
H -1.707 -0.799 -1.583
H 0.504 2.850 0.605
H -0.183 -3.078 -0.570
H 1.600 1.825 -0.290

Structure: NCC[C@H](F)CC=O